Calculated electron affinities of radicals (gas phase, 298.15 K, ±1.8 kJ/mol)

radical: anion | electron affinity (kJ/mol)
CC(=O)CC1C[N]1: CC(=O)CC1C[N-]1 | 133.8
CC(=O)[C](F)CC(C)C: CC(=O)[C-](F)CC(C)C | 154.9
CC(=O)[CH]C1CN1: CC(=O)[CH-]C1CN1 | 192.1
[CH2]C(=O)C(F)CC(C)C: [CH2-]C(=O)C(F)CC(C)C | 205.6
[CH2]C(=O)CC1CN1: [CH2-]C(=O)CC1CN1 | 211.5